Interaction energies (computed, gas phase, molecules kept rigid in the shapes that they have in contact, zero with the same shapes far apart, from a machine-learned potential, ±0.4 kJ/mol)

F/C=C/Cl and c1ccsc1, C···S

distance (Å)  interaction energy (kJ/mol)
3.33          -7
3.53          -14
3.73          -15
3.93          -14
4.13          -13
4.43          -10
4.73          -8
5.23          -5
5.73          -3
6.73          -1
7.73          -1
9.73          0

O=C=O and C1=CCC=C1, C···C

distance (Å)  interaction energy (kJ/mol)
2.86          -5
3.06          -12
3.26          -14
3.46          -13
3.66          -11
3.96          -8
4.26          -6
4.76          -4
5.26          -2
6.26          -1
7.26          0
9.26          0

C1CO1 and OCCO, O···H

distance (Å)  interaction energy (kJ/mol)
1.48          -9
1.68          -29
1.88          -34
2.08          -32
2.28          -27
2.58          -20
2.88          -15
3.38          -9
3.88          -6
4.88          -3
5.88          -1
7.88          -1

C=CC(=C)SC and Br, S···Br

distance (Å)  interaction energy (kJ/mol)
3.28          -11
3.48          -22
3.68          -24
3.88          -23
4.08          -20
4.38          -15
4.68          -11
5.18          -6
5.68          -3
6.68          -1
7.68          0
9.68          0

OCC[C@@H]1C=N1 and c1ccsc1, C···S

distance (Å)  interaction energy (kJ/mol)
3.58          -10
3.78          -17
3.98          -18
4.18          -17
4.38          -15
4.68          -12
4.98          -9
5.48          -6
5.98          -4
6.98          -1
7.98          -1
9.98          0

CO[C@@H](C)C=O and C#N, O···H

distance (Å)  interaction energy (kJ/mol)
1.65          -9
1.85          -20
2.05          -22
2.25          -21
2.45          -18
2.75          -14
3.05          -11
3.55          -7
4.05          -5
5.05          -3
6.05          -1
8.05          -1